## Effects of one substituent, computed (isolated molecules, 298.15 K, from a machine-learned potential, ±0.6 kcal/mol)

### Loss of water

substituent: molecule; product; reaction enthalpy (kcal/mol)
- trimethylsilyl: C[Si](C)(C)C(O)CCc1ccccc1; C[Si](C)(C)C=CCc1ccccc1 + O; 4.5
- H: OCCCc1ccccc1; C=CCc1ccccc1 + O; 8.8
- methylthio: CSC(O)CCc1ccccc1; CSC=CCc1ccccc1 + O; 11.5
- amino: NC(O)CCc1ccccc1; NC=CCc1ccccc1 + O; 11.8
- hydroxy: OC(O)CCc1ccccc1; OC=CCc1ccccc1 + O; 15.8
- methoxy: COC(O)CCc1ccccc1; COC=CCc1ccccc1 + O; 16.0

### Proton affinity

substituent: molecule; product; proton affinity (kcal/mol)
- methylsulfonyl: CC(=O)c1ncccc1S(C)(=O)=O; CC(=O)c1[nH+]cccc1S(C)(=O)=O; 211.3
- trifluoromethyl: CC(=O)c1ncccc1C(F)(F)F; CC(=O)c1[nH+]cccc1C(F)(F)F; 215.4
- acetamido: CC(=O)Nc1cccnc1C(C)=O; CC(=O)Nc1ccc[nH+]c1C(C)=O; 218.3
- mercapto: CC(=O)c1ncccc1S; CC(=O)c1[nH+]cccc1S; 219.8
- bromo: CC(=O)c1ncccc1Br; CC(=O)c1[nH+]cccc1Br; 220.4
- chloro: CC(=O)c1ncccc1Cl; CC(=O)c1[nH+]cccc1Cl; 220.5
- tert-butyl: CC(=O)c1ncccc1C(C)(C)C; CC(=O)c1[nH+]cccc1C(C)(C)C; 222.4
- ethynyl: C#Cc1cccnc1C(C)=O; C#Cc1ccc[nH+]c1C(C)=O; 223.5
- vinyl: C=Cc1cccnc1C(C)=O; C=Cc1ccc[nH+]c1C(C)=O; 224.1
- ethyl: CCc1cccnc1C(C)=O; CCc1ccc[nH+]c1C(C)=O; 224.7
- cyclopropyl: CC(=O)c1ncccc1C1CC1; CC(=O)c1[nH+]cccc1C1CC1; 226.3
- phenyl: CC(=O)c1ncccc1-c1ccccc1; CC(=O)c1[nH+]cccc1-c1ccccc1; 228.0